**Isomers, computed (gas phase, 298.15 K)**

**C5H8N2O3 (±0.009 eV)**

isomer	relative enthalpy (eV)
C=C(CO/C=C\N)[N+](=O)[O-]	0.000
C=C(CO/C=C/N)[N+](=O)[O-]	0.172

**C12H16N4O2Si (±0.04 eV)**

isomer	relative enthalpy (eV)
COc1cnc(C(N)=O)c2cnc([Si](C)(C)C)nc12	0.000
C[Si](C)(CNC(=O)Nc1ncno1)c1ccccc1	0.458
CO/C(=N/c1nc([Si](C)(C)C)no1)c1ccncc1	1.670
C[Si](C)(C)n1cc(/N=C/c2nc3c(o2)OCC3)cn1	1.893

**C5H11BrOS (±0.008 eV)**

isomer	relative enthalpy (eV)
CCC[C@H](Br)[S@@](C)=O	0.000
CCC[C@H](Br)[S@](C)=O	0.020

**C10H16O (±0.009 eV)**

isomer	relative enthalpy (eV)
CC(C)(C)[C@H]1C[C@@H]1/C=C/C=O	0.000
CC(C)(C)[C@H]1C[C@@H]1/C=C\C=O	0.055
CC(C)(C)[C@H]1C[C@H]1/C=C/C=O	0.098
CC(C)(C)[C@H]1C[C@H]1/C=C\C=O	0.211

**C12H26N4O3 (±0.013 eV)**

isomer	relative enthalpy (eV)
CO[C@H]1[C@H](NN)CO[C@@]2(N(C)C)C[C@@H](C)CN[C@]12O	0.000
CO[C@H]1[C@@H](NN)CO[C@]2(N(C)C)C[C@H](C)CN[C@]12O	0.027
CO[C@H]1[C@H](NN)CO[C@]2(N(C)C)C[C@H](C)CN[C@]12O	0.101
CO[C@H]1[C@H](NN)CO[C@]2(N(C)C)C[C@@H](C)CN[C@@]12O	0.274

**C7H12BrNO (±0.009 eV)**

isomer	relative enthalpy (eV)
CN(C)CC(=O)/C=C/CBr	0.000
CN(C)CC(=O)/C=C\CBr	0.051

**C17H30N4OSi (±0.014 eV)**

isomer	relative enthalpy (eV)
CCOc1ccc(C/N=N/[C@@]2([Si](C)(C)C)C[C@@H](C)C2)nc1NC	0.000
CCOc1ccc(C/N=N/[C@@]2([Si](C)(C)C)C[C@H](C)C2)nc1NC	0.122

**C12H8N8O2 (±0.04 eV)**

isomer	relative enthalpy (eV)
O=C(c1ncno1)c1nc[nH]c1Cc1ncnc2[nH]cnc12	0.000
CC(=O)c1cncc2nnc(COc3cnn(C#N)n3)nc12	2.851